Computed conformers (gas phase, atoms numbered as in the SMILES, hydrogens last, ±0.4 kJ/mol):

C=C[C@H](S/C=C/OC)[S@](C)=O:

| conformer | shape | ΔE (kJ/mol) |
| --- | --- | --- |
| 1 | C1-C2-C3-S4 102°; C2-C3-S4-C5 -55°; C3-S4-C5-C6 110°; C5-C6-O7-C8 2°; C2-C3-S9-C10 -169° | 0.00 |
| 2 | C1-C2-C3-S4 -126°; C2-C3-S4-C5 -73°; C3-S4-C5-C6 106°; C5-C6-O7-C8 1°; C2-C3-S9-C10 -81° | 6.68 |
| 3 | C1-C2-C3-S4 -128°; C2-C3-S4-C5 147°; C3-S4-C5-C6 96°; C5-C6-O7-C8 0°; C2-C3-S9-C10 -72° | 8.09 |
| 4 | C1-C2-C3-S4 -142°; C2-C3-S4-C5 73°; C3-S4-C5-C6 113°; C5-C6-O7-C8 1°; C2-C3-S9-C10 57° | 8.13 |
| 5 | C1-C2-C3-S4 -7°; C2-C3-S4-C5 161°; C3-S4-C5-C6 -114°; C5-C6-O7-C8 -179°; C2-C3-S9-C10 56° | 10.10 |

C=C[C@H](S/C=C/OC)[S@@](C)=O:

| conformer | shape | ΔE (kJ/mol) |
| --- | --- | --- |
| 1 | C1-C2-C3-S4 -147°; C2-C3-S4-C5 161°; C3-S4-C5-C6 -114°; C5-C6-O7-C8 -1°; C2-C3-S9-C10 60° | 0.00 |
| 2 | C1-C2-C3-S4 -119°; C2-C3-S4-C5 69°; C3-S4-C5-C6 114°; C5-C6-O7-C8 1°; C2-C3-S9-C10 -165° | 10.30 |
| 3 | C1-C2-C3-S4 -113°; C2-C3-S4-C5 78°; C3-S4-C5-C6 -101°; C5-C6-O7-C8 -1°; C2-C3-S9-C10 -164° | 10.67 |
| 4 | C1-C2-C3-S4 -116°; C2-C3-S4-C5 -36°; C3-S4-C5-C6 -90°; C5-C6-O7-C8 -172°; C2-C3-S9-C10 -58° | 13.00 |
| 5 | C1-C2-C3-S4 -126°; C2-C3-S4-C5 71°; C3-S4-C5-C6 111°; C5-C6-O7-C8 1°; C2-C3-S9-C10 69° | 13.92 |